## Calculated conformers of CN(C)[C@@](Oc1ccccc1)(OP(C)C)c1cnc(C(F)F)cn1 (gas phase, atoms numbered as in the SMILES, hydrogens last, from a machine-learned potential, ±0.4 kJ/mol)

conformer	shape	energy above the lowest (kJ/mol)
1	C1-N2-C4-O5 53°; N2-C4-O5-C6 60°; C4-O5-C6-C7 -179°; N2-C4-O12-P13 175°; C4-O12-P13-C14 120°	0.00
2	C1-N2-C4-O5 51°; N2-C4-O5-C6 64°; C4-O5-C6-C7 172°; N2-C4-O12-P13 175°; C4-O12-P13-C14 121°	0.14
3	C1-N2-C4-O5 -179°; N2-C4-O5-C6 -175°; C4-O5-C6-C7 177°; N2-C4-O12-P13 -79°; C4-O12-P13-C14 123°	15.98
4	C1-N2-C4-O5 53°; N2-C4-O5-C6 143°; C4-O5-C6-C7 -108°; N2-C4-O12-P13 152°; C4-O12-P13-C14 137°	17.13